# Calculated electron affinities of radicals (isolated molecules, 298.15 K, from a machine-learned potential, ±0.5 kcal/mol)

radical: anion | electron affinity (kcal/mol)
[O]C(=O)c1ccncc1C1CC1: O=C([O-])c1ccncc1C1CC1 | 88.9
[O]C(=O)CCc1cccc(S)c1: O=C([O-])CCc1cccc(S)c1 | 84.4
O=C(O)[CH]Cc1cccc(S)c1: O=C(O)[CH-]Cc1cccc(S)c1 | 47.3
O=C(O)CCc1cccc([S])c1: O=C(O)CCc1cccc([S-])c1 | 56.6
CC(N)C(=O)[N]CCl: CC(N)C(=O)[N-]CCl | 79.8